Enthalpies of isomers, computed (gas phase, 298.15 K)

**C7H11ClO (±0.8 kJ/mol)**

{"isomer": "O[C@@H]1CCC=C[C@@H]1CCl", "enthalpy_above_the_lowest_of_these_kj_per_mol": 1.3}
{"isomer": "O[C@@H]1CCC=C[C@H]1CCl", "enthalpy_above_the_lowest_of_these_kj_per_mol": 0.0}

**C10H10O2S (±2 kJ/mol)**

{"isomer": "COC(=O)C(=S)Cc1ccccc1", "enthalpy_above_the_lowest_of_these_kj_per_mol": 70.6}
{"isomer": "S=C(COc1ccccc1)[C@@H]1CO1", "enthalpy_above_the_lowest_of_these_kj_per_mol": 244.3}
{"isomer": "O=C(O)CCC(=S)c1ccccc1", "enthalpy_above_the_lowest_of_these_kj_per_mol": 0.0}
{"isomer": "Cc1ccc(CC(=S)C(=O)O)cc1", "enthalpy_above_the_lowest_of_these_kj_per_mol": 13.8}
{"isomer": "COc1ccc(C(=S)CC=O)cc1", "enthalpy_above_the_lowest_of_these_kj_per_mol": 129.3}

**C9H11NO3 (±2 kJ/mol)**

{"isomer": "O=C(N[C@@H](O)CO)c1ccccc1", "enthalpy_above_the_lowest_of_these_kj_per_mol": 0.0}
{"isomer": "O=[N+]([O-])[C@@H](CCO)c1ccccc1", "enthalpy_above_the_lowest_of_these_kj_per_mol": 306.8}

**C10H11F3N2O3S (±1.2 kJ/mol)**

{"isomer": "O=C(O[C@@H]1CCCC[C@H]1OC(F)(F)F)c1cnsn1", "enthalpy_above_the_lowest_of_these_kj_per_mol": 1.4}
{"isomer": "O=C(O[C@@H]1CCCC[C@@H]1OC(F)(F)F)c1cnsn1", "enthalpy_above_the_lowest_of_these_kj_per_mol": 0.0}

**C6H11NOS (±1.7 kJ/mol)**

{"isomer": "CSC/N=C/CC(C)=O", "enthalpy_above_the_lowest_of_these_kj_per_mol": 0.0}
{"isomer": "C=C[C@@H](S)O/C=C/CN", "enthalpy_above_the_lowest_of_these_kj_per_mol": 105.2}
{"isomer": "C=CC/C=N/C[S@@](C)=O", "enthalpy_above_the_lowest_of_these_kj_per_mol": 114.1}

**C10H22OSi (±0.9 kJ/mol)**

{"isomer": "CC(C)(C)/C=C/[C@@H](O)[Si](C)(C)C", "enthalpy_above_the_lowest_of_these_kj_per_mol": 0.0}
{"isomer": "CC(C)(C)/C=C\\[C@@H](O)[Si](C)(C)C", "enthalpy_above_the_lowest_of_these_kj_per_mol": 18.0}

**C12H20S (±1 kJ/mol)**

{"isomer": "C=CC/C=C/S[C@@H](C=C)C(C)(C)C", "enthalpy_above_the_lowest_of_these_kj_per_mol": 1.9}
{"isomer": "C=CC/C=C\\S[C@@H](C=C)C(C)(C)C", "enthalpy_above_the_lowest_of_these_kj_per_mol": 0.0}

**C8H13NO3 (±0.9 kJ/mol)**

{"isomer": "CC(=O)O[C@@H]1CCC[C@@H](C=O)N1", "enthalpy_above_the_lowest_of_these_kj_per_mol": 0.0}
{"isomer": "CC(=O)O[C@@H]1CCC[C@H](C=O)N1", "enthalpy_above_the_lowest_of_these_kj_per_mol": 11.9}